Reaction energies (computed, gas phase, 298.15 K, machine-learned potential, ±0.8 kcal/mol)

reaction                                                                                   heat of reaction (kcal/mol)  Gibbs energy of reaction (kcal/mol)
C=Cc1cccc2ccc(Cl)cc12 + O = OCCc1cccc2ccc(Cl)cc12                                          -8.4                         2.9
C=Cc1cccc2ccc(Cl)cc12 + O[N+](=O)[O-] = C=Cc1cccc2cc([N+](=O)[O-])c(Cl)cc12 + O            -23.3                        -21.9
C=Cc1cccc2ccc(Cl)cc12 + [H][H] = CCc1cccc2ccc(Cl)cc12                                      -29.3                        -20.5
C=Cc1cccc2ccc(Cl)cc12 + ClCl = C=Cc1c(Cl)ccc2ccc(Cl)cc12 + Cl                              -27.8                        -27.2
C=Cc1cccc2ccc(Cl)cc12 + C = C=C + Cc1cccc2ccc(Cl)cc12                                      5.3                          4.4
C=Cc1cccc2ccc(Cl)cc12 + Cl = ClCCc1cccc2ccc(Cl)cc12                                        -13.7                        -3.1
C=Cc1cccc2ccc(Cl)cc12 + Br = CC(Br)c1cccc2ccc(Cl)cc12                                      -16.6                        -5.5
C=Cc1cccc2ccc(Cl)cc12 + O = CC(O)c1cccc2ccc(Cl)cc12                                        -10.1                        1.2
C=Cc1cccc2ccc(F)cc12 + O = CC(O)c1cccc2ccc(F)cc12                                          -10.1                        1.3
C=Cc1cccc2ccc(F)cc12 + C=CC=C = Fc1ccc2cccc(C3CC=CCC3)c2c1                                 -37.8                        -22.8
C=Cc1cccc2ccc(F)cc12 + [H][H] = CCc1cccc2ccc(F)cc12                                        -29.2                        -20.5
C=Cc1cccc2ccc(F)cc12 + O[N+](=O)[O-] = C=Cc1cccc2ccc(F)c([N+](=O)[O-])c12 + O              -18.9                        -17.5
C=Cc1cccc2ccc(F)cc12 + Br = Fc1ccc2cccc(CCBr)c2c1                                          -16.0                        -5.2
C=Cc1cccc2ccc(F)cc12 + ClCl = C=Cc1ccc(Cl)c2ccc(F)cc12 + Cl                                -29.1                        -28.5
C=Cc1cccc2ccc(F)cc12 + O[N+](=O)[O-] = C=Cc1ccc([N+](=O)[O-])c2ccc(F)cc12 + O              -26.5                        -25.1
C=Cc1cccc2ccc(F)cc12 + BrBr = Fc1ccc2cccc(C(Br)CBr)c2c1                                    -25.7                        -13.8
C=Cc1cccc2ccc(N(C)C)cc12 + C=CC=C = CN(C)c1ccc2cccc(C3CC=CCC3)c2c1                         -37.4                        -22.6
C=Cc1cccc2ccc(N(C)C)cc12 + ClCl = C=Cc1cccc2ccc(N(C)CCl)cc12 + Cl                          -32.9                        -32.1
C=Cc1cccc2ccc(N(C)C)cc12 + [H][H] = CCc1cccc2ccc(N(C)C)cc12                                -29.0                        -20.3
C=Cc1cccc2ccc(N(C)C)cc12 + ClCl = C=Cc1cccc2c(Cl)cc(N(C)C)cc12 + Cl                        -29.4                        -28.9
C=Cc1cccc2ccc(N(C)C)cc12 + C = C=C + Cc1cccc2ccc(N(C)C)cc12                                5.6                          4.6
C=Cc1cccc2ccc(N(C)C)cc12 + BrBr = CN(C)c1ccc2cccc(C(Br)CBr)c2c1                            -26.5                        -14.6
C=Cc1cccc2ccc(N(C)C)cc12 + Cl = CC(Cl)c1cccc2ccc(N(C)C)cc12                                -14.6                        -3.6
C=Cc1cccc2ccc(N(C)C)cc12 + O = CN(C)c1ccc2cccc(CCO)c2c1                                    -8.2                         3.1
C=Cc1cccc2ccc(N)cc12 + O[N+](=O)[O-] = C=Cc1cccc2cc([N+](=O)[O-])c(N)cc12 + O              -30.5                        -28.8
C=Cc1cccc2ccc(N)cc12 + O = CC(O)c1cccc2ccc(N)cc12                                          -10.1                        1.3
C=Cc1cccc2ccc(N)cc12 + Br = CC(Br)c1cccc2ccc(N)cc12                                        -17.2                        -6.1
C=Cc1cccc2ccc(N)cc12 + ClCl = C=Cc1c(Cl)ccc2ccc(N)cc12 + Cl                                -28.1                        -27.5
C=Cc1cccc2ccc(N)cc12 + O[N+](=O)[O-] = C=Cc1cccc2ccc(N)c([N+](=O)[O-])c12 + O              -24.5                        -22.6
C=Cc1cccc2ccc(N)cc12 + C=CC=C = Nc1ccc2cccc(C3CC=CCC3)c2c1                                 -37.6                        -22.6
C=Cc1cccc2ccc(N)cc12 + C = C=C + Cc1cccc2ccc(N)cc12                                        5.6                          4.7
C=Cc1cccc2ccc(N)cc12 + Cl = CC(Cl)c1cccc2ccc(N)cc12                                        -14.7                        -3.7
C=Cc1cccc2ccc(NC(C)=O)cc12 + ClCl = C=Cc1c(Cl)ccc2ccc(NC(C)=O)cc12 + Cl                    -27.9                        -27.1
C=Cc1cccc2ccc(NC(C)=O)cc12 + O = C=Cc1cccc2ccc(N)cc12 + CC(=O)O                            1.6                          0.2
C=Cc1cccc2ccc(NC(C)=O)cc12 + O[N+](=O)[O-] = C=Cc1ccc([N+](=O)[O-])c2ccc(NC(C)=O)cc12 + O  -27.5                        -26.0
C=Cc1cccc2ccc(NC(C)=O)cc12 + ClCl = C=Cc1cccc2ccc(NC(=O)CCl)cc12 + Cl                      -27.1                        -25.7
C=Cc1cccc2ccc(NC(C)=O)cc12 + O = CC(=O)Nc1ccc2cccc(C(C)O)c2c1                              -10.4                        1.0
C=Cc1cccc2ccc(NC(C)=O)cc12 + O[N+](=O)[O-] = C=Cc1cccc2cc([N+](=O)[O-])c(NC(C)=O)cc12 + O  -29.9                        -28.0
C=Cc1cccc2ccc(NC(C)=O)cc12 + O = CC(=O)Nc1ccc2cccc(CCO)c2c1                                -7.7                         3.7
C=Cc1cccc2ccc(NC(C)=O)cc12 + C = C=C + CC(=O)Nc1ccc2cccc(C)c2c1                            5.4                          4.4
C=Cc1cccc2ccc(O)cc12 + Cl = CC(Cl)c1cccc2ccc(O)cc12                                        -14.5                        -3.6
C=Cc1cccc2ccc(O)cc12 + Cl = Oc1ccc2cccc(CCCl)c2c1                                          -14.0                        -3.4
C=Cc1cccc2ccc(O)cc12 + O[N+](=O)[O-] = C=Cc1cc([N+](=O)[O-])cc2ccc(O)cc12 + O              -31.3                        -29.9
C=Cc1cccc2ccc(O)cc12 + O = OCCc1cccc2ccc(O)cc12                                            -8.4                         2.9
C=Cc1cccc2ccc(O)cc12 + Br = CC(Br)c1cccc2ccc(O)cc12                                        -17.1                        -5.9
C=Cc1cccc2ccc(O)cc12 + C = C=C + Cc1cccc2ccc(O)cc12                                        5.5                          4.5
C=Cc1cccc2ccc(O)cc12 + ClCl = C=Cc1ccc(Cl)c2ccc(O)cc12 + Cl                                -29.3                        -28.8
C=Cc1cccc2ccc(O)cc12 + O[N+](=O)[O-] = C=Cc1cccc2cc([N+](=O)[O-])c(O)cc12 + O              -32.1                        -30.2
C=Cc1cccc2ccc(OC(C)=O)cc12 + ClCl = C=Cc1cccc2ccc(OC(=O)CCl)cc12 + Cl                      -22.7                        -21.7
C=Cc1cccc2ccc(OC(C)=O)cc12 + BrBr = CC(=O)Oc1ccc2cccc(C(Br)CBr)c2c1                        -26.7                        -14.5
C=Cc1cccc2ccc(OC(C)=O)cc12 + C = C=C + CC(=O)Oc1ccc2cccc(C)c2c1                            5.4                          4.4
C=Cc1cccc2ccc(OC(C)=O)cc12 + Cl = CC(=O)Oc1ccc2cccc(CCCl)c2c1                              -14.2                        -3.3
C=Cc1cccc2ccc(OC(C)=O)cc12 + O[N+](=O)[O-] = C=Cc1cc([N+](=O)[O-])cc2ccc(OC(C)=O)cc12 + O  -30.8                        -29.2
C=Cc1cccc2ccc(OC(C)=O)cc12 + Br = CC(=O)Oc1ccc2cccc(C(C)Br)c2c1                            -16.9                        -5.6
C=Cc1cccc2ccc(OC(C)=O)cc12 + O = CC(=O)Oc1ccc2cccc(CCO)c2c1                                -8.5                         2.9
C=Cc1cccc2ccc(OC(C)=O)cc12 + C=CC=C = CC(=O)Oc1ccc2cccc(C3CC=CCC3)c2c1                     -37.8                        -22.7
C=Cc1cccc2ccc(OC)cc12 + Cl = COc1ccc2cccc(C(C)Cl)c2c1                                      -14.6                        -3.6
C=Cc1cccc2ccc(OC)cc12 + Cl = COc1ccc2cccc(CCCl)c2c1                                        -14.2                        -3.4
C=Cc1cccc2ccc(OC)cc12 + O[N+](=O)[O-] = C=Cc1cccc2c([N+](=O)[O-])cc(OC)cc12 + O            -26.2                        -24.8
C=Cc1cccc2ccc(OC)cc12 + O = COc1ccc2cccc(CCO)c2c1                                          -8.5                         2.8
C=Cc1cccc2ccc(OC)cc12 + Br = COc1ccc2cccc(CCBr)c2c1                                        -16.5                        -5.5
C=Cc1cccc2ccc(OC)cc12 + ClCl = C=Cc1cccc2ccc(OCCl)cc12 + Cl                                -30.1                        -29.3
C=Cc1cccc2ccc(OC)cc12 + C = C=C + COc1ccc2cccc(C)c2c1                                      5.5                          4.6
C=Cc1cccc2ccc(OC)cc12 + ClCl = C=Cc1cccc2cc(Cl)c(OC)cc12 + Cl                              -27.5                        -26.9